Torsional profiles (computed, isolated molecules, the rest relaxed at each angle, atoms numbered as in the SMILES, hydrogens last, machine-learned potential, ±0.4 kJ/mol)

ClC[C@@H]1C=CCC1

{"cl1_c2_c3_c4_angle_degrees": -150, "relative_energy_kj_per_mol": 9}
{"cl1_c2_c3_c4_angle_degrees": -120, "relative_energy_kj_per_mol": 17}
{"cl1_c2_c3_c4_angle_degrees": -90, "relative_energy_kj_per_mol": 6}
{"cl1_c2_c3_c4_angle_degrees": -60, "relative_energy_kj_per_mol": 1}
{"cl1_c2_c3_c4_angle_degrees": -30, "relative_energy_kj_per_mol": 14}
{"cl1_c2_c3_c4_angle_degrees": 0, "relative_energy_kj_per_mol": 23}
{"cl1_c2_c3_c4_angle_degrees": 30, "relative_energy_kj_per_mol": 10}
{"cl1_c2_c3_c4_angle_degrees": 60, "relative_energy_kj_per_mol": 2}
{"cl1_c2_c3_c4_angle_degrees": 90, "relative_energy_kj_per_mol": 14}
{"cl1_c2_c3_c4_angle_degrees": 120, "relative_energy_kj_per_mol": 25}
{"cl1_c2_c3_c4_angle_degrees": 150, "relative_energy_kj_per_mol": 11}
{"cl1_c2_c3_c4_angle_degrees": 180, "relative_energy_kj_per_mol": 0}

C[Si](C)(C)c1ccc(Br)s1

{"c1_si2_c5_c6_angle_degrees": -150, "relative_energy_kj_per_mol": 1}
{"c1_si2_c5_c6_angle_degrees": -120, "relative_energy_kj_per_mol": 0}
{"c1_si2_c5_c6_angle_degrees": -90, "relative_energy_kj_per_mol": 1}
{"c1_si2_c5_c6_angle_degrees": -60, "relative_energy_kj_per_mol": 1}
{"c1_si2_c5_c6_angle_degrees": -30, "relative_energy_kj_per_mol": 1}
{"c1_si2_c5_c6_angle_degrees": 0, "relative_energy_kj_per_mol": 0}
{"c1_si2_c5_c6_angle_degrees": 30, "relative_energy_kj_per_mol": 1}
{"c1_si2_c5_c6_angle_degrees": 60, "relative_energy_kj_per_mol": 1}
{"c1_si2_c5_c6_angle_degrees": 90, "relative_energy_kj_per_mol": 1}
{"c1_si2_c5_c6_angle_degrees": 120, "relative_energy_kj_per_mol": 0}
{"c1_si2_c5_c6_angle_degrees": 150, "relative_energy_kj_per_mol": 1}
{"c1_si2_c5_c6_angle_degrees": 180, "relative_energy_kj_per_mol": 1}

C[C@@H](C=O)P(C)C

{"c1_c2_p5_c6_angle_degrees": -150, "relative_energy_kj_per_mol": 10}
{"c1_c2_p5_c6_angle_degrees": -120, "relative_energy_kj_per_mol": 10}
{"c1_c2_p5_c6_angle_degrees": -90, "relative_energy_kj_per_mol": 0}
{"c1_c2_p5_c6_angle_degrees": -60, "relative_energy_kj_per_mol": 3}
{"c1_c2_p5_c6_angle_degrees": -30, "relative_energy_kj_per_mol": 15}
{"c1_c2_p5_c6_angle_degrees": 0, "relative_energy_kj_per_mol": 21}
{"c1_c2_p5_c6_angle_degrees": 30, "relative_energy_kj_per_mol": 14}
{"c1_c2_p5_c6_angle_degrees": 60, "relative_energy_kj_per_mol": 12}
{"c1_c2_p5_c6_angle_degrees": 90, "relative_energy_kj_per_mol": 16}
{"c1_c2_p5_c6_angle_degrees": 120, "relative_energy_kj_per_mol": 17}
{"c1_c2_p5_c6_angle_degrees": 150, "relative_energy_kj_per_mol": 4}
{"c1_c2_p5_c6_angle_degrees": 180, "relative_energy_kj_per_mol": 2}

C=C[C@@H]1CCC=C1SC

{"c6_c7_s8_c9_angle_degrees": -150, "relative_energy_kj_per_mol": 14}
{"c6_c7_s8_c9_angle_degrees": -120, "relative_energy_kj_per_mol": 15}
{"c6_c7_s8_c9_angle_degrees": -90, "relative_energy_kj_per_mol": 14}
{"c6_c7_s8_c9_angle_degrees": -60, "relative_energy_kj_per_mol": 13}
{"c6_c7_s8_c9_angle_degrees": -30, "relative_energy_kj_per_mol": 5}
{"c6_c7_s8_c9_angle_degrees": 0, "relative_energy_kj_per_mol": 0}
{"c6_c7_s8_c9_angle_degrees": 30, "relative_energy_kj_per_mol": 7}
{"c6_c7_s8_c9_angle_degrees": 60, "relative_energy_kj_per_mol": 16}
{"c6_c7_s8_c9_angle_degrees": 90, "relative_energy_kj_per_mol": 13}
{"c6_c7_s8_c9_angle_degrees": 120, "relative_energy_kj_per_mol": 7}
{"c6_c7_s8_c9_angle_degrees": 150, "relative_energy_kj_per_mol": 6}
{"c6_c7_s8_c9_angle_degrees": 180, "relative_energy_kj_per_mol": 14}

COC1CCC1

{"c1_o2_c3_c4_angle_degrees": -150, "relative_energy_kj_per_mol": 6}
{"c1_o2_c3_c4_angle_degrees": -120, "relative_energy_kj_per_mol": 8}
{"c1_o2_c3_c4_angle_degrees": -90, "relative_energy_kj_per_mol": 2}
{"c1_o2_c3_c4_angle_degrees": -60, "relative_energy_kj_per_mol": 1}
{"c1_o2_c3_c4_angle_degrees": -30, "relative_energy_kj_per_mol": 11}
{"c1_o2_c3_c4_angle_degrees": 0, "relative_energy_kj_per_mol": 18}
{"c1_o2_c3_c4_angle_degrees": 30, "relative_energy_kj_per_mol": 11}
{"c1_o2_c3_c4_angle_degrees": 60, "relative_energy_kj_per_mol": 1}
{"c1_o2_c3_c4_angle_degrees": 90, "relative_energy_kj_per_mol": 2}
{"c1_o2_c3_c4_angle_degrees": 120, "relative_energy_kj_per_mol": 8}
{"c1_o2_c3_c4_angle_degrees": 150, "relative_energy_kj_per_mol": 6}
{"c1_o2_c3_c4_angle_degrees": 180, "relative_energy_kj_per_mol": 0}